Bonds broken and formed, computed (gas phase, 298.15 K, bond dissociation enthalpies in kJ/mol, ±3 kJ/mol)

C=CCC1CCC(c2cccs2)C1 + BrBr (bromine) → C=CCBr + BrC1CCC(c2cccs2)C1
Broken: C-C in C=CCC1CCC(c2cccs2)C1 298, Br-Br in BrBr (bromine) 192
Formed: C-Br in C=CCBr 235, C-Br in BrC1CCC(c2cccs2)C1 289
ΔH = 490 - 524 = -34 kJ/mol

CC(=O)OC1CCN(C(C)(C)C)C1 + Cl (hydrogen chloride) → CC(C)(C)N1CCC(Cl)C1 + CC(=O)O (acetic acid)
Broken: C-O in CC(=O)OC1CCN(C(C)(C)C)C1 372, Cl-H in Cl (hydrogen chloride) 431
Formed: C-Cl in CC(C)(C)N1CCC(Cl)C1 347, O-H in CC(=O)O (acetic acid) 457
ΔH = 803 - 804 = -1 kJ/mol

N#Cc1ccc(C2NC(=O)NC2=O)cc1 + Cl (hydrogen chloride) → N#Cc1ccc(Cl)cc1 + O=C1CNC(=O)N1
Broken: C-C in N#Cc1ccc(C2NC(=O)NC2=O)cc1 368, Cl-H in Cl (hydrogen chloride) 431
Formed: C-Cl in N#Cc1ccc(Cl)cc1 404, C-H in O=C1CNC(=O)N1 355
ΔH = 799 - 759 = 40 kJ/mol